## Conformers, computed (isolated molecules, atoms numbered as in the SMILES, hydrogens last, from a machine-learned potential, ±0.4 kJ/mol)

### C#C/C=C/CCN

conformer,shape,energy above the lowest (kJ/mol)
1,C3-C4-C5-C6 112°; C4-C5-C6-N7 -66°; C5-C6-N7-H15 62°,0.00
2,C3-C4-C5-C6 112°; C4-C5-C6-N7 -64°; C5-C6-N7-H15 -62°,0.84
3,C3-C4-C5-C6 117°; C4-C5-C6-N7 176°; C5-C6-N7-H15 65°,3.50
4,C3-C4-C5-C6 111°; C4-C5-C6-N7 61°; C5-C6-N7-H15 169°,3.58
5,C3-C4-C5-C6 125°; C4-C5-C6-N7 64°; C5-C6-N7-H15 71°,3.60

### Cc1cccc2ccc(C(=O)O)cc12

conformer,shape,energy above the lowest (kJ/mol)
1,C8-C9-C10-O11 0°; C9-C10-O12-H23 180°,0.00
2,C8-C9-C10-O11 180°; C9-C10-O12-H23 180°,0.50
3,C8-C9-C10-O11 -21°; C9-C10-O12-H23 -8°,25.14

### CC#C[C@@H]1O[C@@H]1c1ccc(C#N)cc1

conformer,shape,energy above the lowest (kJ/mol)
1,O5-C6-C7-C8 169°,0.00
2,O5-C6-C7-C8 168°,0.06

### CO[C@@H]1CO[C@@H]2c3cn[nH]c3C[C@@]21F

conformer,shape,energy above the lowest (kJ/mol)
1,C1-O2-C3-C4 -167°,0.00
2,C1-O2-C3-C4 -71°,3.23
3,C1-O2-C3-C4 -75°,7.76
4,C1-O2-C3-C4 43°,11.47

### c1coc(N2C[C@@H]2C2CC2)c1

conformer,shape,energy above the lowest (kJ/mol)
1,O3-C4-N5-C6 -33°; C6-C7-C8-C9 115°,0.00
2,O3-C4-N5-C6 -27°; C6-C7-C8-C9 -15°,1.16
3,O3-C4-N5-C6 138°; C6-C7-C8-C9 -118°,2.46
4,O3-C4-N5-C6 -12°; C6-C7-C8-C9 123°,3.78
5,O3-C4-N5-C6 147°; C6-C7-C8-C9 115°,8.06

### CS(=O)(=O)/C=C(/O)Cc1cccs1

conformer,shape,energy above the lowest (kJ/mol)
1,C1-S2-C5-C6 92°; C5-C6-O7-H18 1°; C5-C6-C8-C9 -77°; C6-C8-C9-C10 121°,0.00
2,C1-S2-C5-C6 102°; C5-C6-O7-H18 168°; C5-C6-C8-C9 -139°; C6-C8-C9-C10 -100°,1.79
3,C1-S2-C5-C6 96°; C5-C6-O7-H18 -166°; C5-C6-C8-C9 138°; C6-C8-C9-C10 97°,2.62
4,C1-S2-C5-C6 92°; C5-C6-O7-H18 -166°; C5-C6-C8-C9 122°; C6-C8-C9-C10 -79°,3.57